## Computed conformers of C=CCCC(=O)OCN(C)C (isolated molecules, atoms numbered as in the SMILES, hydrogens last, ±0.4 kJ/mol)

conformer	shape	energy above the lowest (kJ/mol)
1	C1-C2-C3-C4 -117°; C2-C3-C4-C5 -68°; C3-C4-C5-O6 -9°; C4-C5-O7-C8 178°; C5-O7-C8-N9 -175°	0.0
2	C1-C2-C3-C4 115°; C2-C3-C4-C5 -59°; C3-C4-C5-O6 126°; C4-C5-O7-C8 178°; C5-O7-C8-N9 -177°	0.5
3	C1-C2-C3-C4 2°; C2-C3-C4-C5 69°; C3-C4-C5-O6 45°; C4-C5-O7-C8 180°; C5-O7-C8-N9 -174°	0.7
4	C1-C2-C3-C4 -118°; C2-C3-C4-C5 -178°; C3-C4-C5-O6 1°; C4-C5-O7-C8 179°; C5-O7-C8-N9 -179°	1.0
5	C1-C2-C3-C4 117°; C2-C3-C4-C5 178°; C3-C4-C5-O6 102°; C4-C5-O7-C8 177°; C5-O7-C8-N9 -177°	3.7